# Deprotonation enthalpy by substituent (calculated, isolated molecules, 298.15 K, machine-learned potential, ±0.03 eV)

substituent      molecule                       product                           deprotonation enthalpy (eV)
nitro            O=C(NC[N+](=O)[O-])OCc1ccccc1  O=C([N-]C[N+](=O)[O-])OCc1ccccc1  14.793
trifluoromethyl  O=C(NCC(F)(F)F)OCc1ccccc1      O=C([N-]CC(F)(F)F)OCc1ccccc1      15.015
carbamoyl        NC(=O)CNC(=O)OCc1ccccc1        NC(=O)C[N-]C(=O)OCc1ccccc1        15.036
acetamido        CC(=O)NCNC(=O)OCc1ccccc1       CC(=O)NC[N-]C(=O)OCc1ccccc1       15.154
acetoxy          CC(=O)OCNC(=O)OCc1ccccc1       CC(=O)OC[N-]C(=O)OCc1ccccc1       15.235
ethynyl          C#CCNC(=O)OCc1ccccc1           C#CC[N-]C(=O)OCc1ccccc1           15.278
aminomethyl      NCCNC(=O)OCc1ccccc1            NCC[N-]C(=O)OCc1ccccc1            15.375
methoxy          COCNC(=O)OCc1ccccc1            COC[N-]C(=O)OCc1ccccc1            15.376